Conformers (calculated, isolated molecules, atoms numbered as in the SMILES, hydrogens last, ±0.4 kJ/mol)

CC(=O)Nc1cc(C#N)cc(N)n1:

| conformer | shape | energy above the lowest (kJ/mol) |
| --- | --- | --- |
| 1 | C1-C2-N4-C5 -177°; C2-N4-C5-C6 -2°; C10-C11-N12-H20 26° | 0.0 |
| 2 | C1-C2-N4-C5 1°; C2-N4-C5-C6 180°; C10-C11-N12-H20 -164° | 15.5 |
| 3 | C1-C2-N4-C5 2°; C2-N4-C5-C6 -2°; C10-C11-N12-H20 24° | 17.6 |

C=CCCOCOCc1ccc(N)cc1:

| conformer | shape | energy above the lowest (kJ/mol) |
| --- | --- | --- |
| 1 | C1-C2-C3-C4 118°; C2-C3-C4-O5 -67°; C3-C4-O5-C6 172°; C4-O5-C6-O7 -66°; O5-C6-O7-C8 -57° | 0.0 |
| 2 | C1-C2-C3-C4 114°; C2-C3-C4-O5 63°; C3-C4-O5-C6 -168°; C4-O5-C6-O7 67°; O5-C6-O7-C8 67° | 2.1 |
| 3 | C1-C2-C3-C4 -121°; C2-C3-C4-O5 -63°; C3-C4-O5-C6 177°; C4-O5-C6-O7 66°; O5-C6-O7-C8 66° | 4.6 |
| 4 | C1-C2-C3-C4 129°; C2-C3-C4-O5 -52°; C3-C4-O5-C6 -63°; C4-O5-C6-O7 -60°; O5-C6-O7-C8 -61° | 5.8 |
| 5 | C1-C2-C3-C4 -115°; C2-C3-C4-O5 -175°; C3-C4-O5-C6 -88°; C4-O5-C6-O7 -67°; O5-C6-O7-C8 -60° | 8.2 |

C=C[C@H]1CO[C@@H](C(=O)OC)[C@H](C#N)C1:

| conformer | shape | energy above the lowest (kJ/mol) |
| --- | --- | --- |
| 1 | C1-C2-C3-C4 1°; O5-C6-C7-O8 152°; C6-C7-O9-C10 -177°; C2 on C3 equatorial; C7 on C6 axial; C12 on C11 axial | 0.0 |
| 2 | C1-C2-C3-C4 0°; O5-C6-C7-O8 -2°; C6-C7-O9-C10 177°; C2 on C3 equatorial; C7 on C6 axial; C12 on C11 axial | 1.4 |
| 3 | C1-C2-C3-C4 128°; O5-C6-C7-O8 87°; C6-C7-O9-C10 178°; C2 on C3 axial; C7 on C6 equatorial; C12 on C11 equatorial | 1.9 |
| 4 | C1-C2-C3-C4 -9°; O5-C6-C7-O8 90°; C6-C7-O9-C10 177°; C2 on C3 axial; C7 on C6 equatorial; C12 on C11 equatorial | 2.1 |
| 5 | C1-C2-C3-C4 -11°; O5-C6-C7-O8 -104°; C6-C7-O9-C10 -179°; C2 on C3 axial; C7 on C6 equatorial; C12 on C11 equatorial | 4.5 |

C=C[C@H]1CO[C@@H](C(=O)OC)[C@@H](C#N)C1:

| conformer | shape | energy above the lowest (kJ/mol) |
| --- | --- | --- |
| 1 | C1-C2-C3-C4 117°; O5-C6-C7-O8 50°; C6-C7-O9-C10 -174°; C2 on C3 equatorial; C7 on C6 axial; C12 on C11 equatorial | 0.0 |
| 2 | C1-C2-C3-C4 -118°; O5-C6-C7-O8 51°; C6-C7-O9-C10 -175°; C2 on C3 equatorial; C7 on C6 axial; C12 on C11 equatorial | 2.3 |
| 3 | C1-C2-C3-C4 116°; O5-C6-C7-O8 118°; C6-C7-O9-C10 179°; C2 on C3 equatorial; C7 on C6 axial; C12 on C11 equatorial | 3.7 |
| 4 | C1-C2-C3-C4 -2°; O5-C6-C7-O8 51°; C6-C7-O9-C10 -174°; C2 on C3 equatorial; C7 on C6 axial; C12 on C11 equatorial | 4.4 |
| 5 | C1-C2-C3-C4 127°; O5-C6-C7-O8 178°; C6-C7-O9-C10 178°; C2 on C3 axial; C7 on C6 equatorial; C12 on C11 axial | 7.0 |

Fc1ccc([C@H]2C[C@@H]2c2ccc(Cl)cc2)cc1:

| conformer | shape | energy above the lowest (kJ/mol) |
| --- | --- | --- |
| 1 | C4-C5-C6-C7 147°; C7-C8-C9-C10 49° | 0.0 |
| 2 | C4-C5-C6-C7 56°; C7-C8-C9-C10 -125° | 3.2 |

CSC[C@H](F)c1ccccc1:

| conformer | shape | energy above the lowest (kJ/mol) |
| --- | --- | --- |
| 1 | C1-S2-C3-C4 -90°; S2-C3-C4-F5 -174°; C3-C4-C6-C7 75° | 0.0 |
| 2 | C1-S2-C3-C4 80°; S2-C3-C4-F5 -66°; C3-C4-C6-C7 88° | 3.0 |
| 3 | C1-S2-C3-C4 91°; S2-C3-C4-F5 66°; C3-C4-C6-C7 -82° | 4.3 |
| 4 | C1-S2-C3-C4 79°; S2-C3-C4-F5 -168°; C3-C4-C6-C7 -97° | 5.5 |
| 5 | C1-S2-C3-C4 -78°; S2-C3-C4-F5 -65°; C3-C4-C6-C7 -85° | 7.5 |